Calculated enthalpies of homolysis (gas phase, 298.15 K, ±2 kJ/mol):

**C#CC1CCC(CN)C1**

| bond | radicals formed | enthalpy of homolysis (kJ/mol) |
| --- | --- | --- |
| C-C | C#CC1C[CH]CC1 + [CH2]N | 328.2 |
| C-H | C#C[C]1CCC(CN)C1 + hydrogen atom ([H]) | 353.2 |
| C-N | C#CC1CCC([CH2])C1 + amino radical ([NH2]) | 357.5 |
| C-H | C#CC1CCC([CH]N)C1 + hydrogen atom ([H]) | 383.4 |
| C-H | C#CC1CC[C](CN)C1 + hydrogen atom ([H]) | 397.3 |
| C-H | C#CC1C[CH]C(CN)C1 + hydrogen atom ([H]) | 404.4 |
| C-H | C#CC1[CH]CC(CN)C1 + hydrogen atom ([H]) | 406.5 |
| C-H | C#CC1[CH]C(CN)CC1 + hydrogen atom ([H]) | 407.0 |
| N-H | C#CC1CCC(C[NH])C1 + hydrogen atom ([H]) | 414.1 |
| C-C | [C]#C + NCC1C[CH]CC1 | 507.9 |
| C-H | [C]#CC1CCC(CN)C1 + hydrogen atom ([H]) | 556.1 |

**C#CC1CCC(Cl)C1**

| bond | radicals formed | enthalpy of homolysis (kJ/mol) |
| --- | --- | --- |
| C-Cl | C#CC1C[CH]CC1 + chlorine atom ([Cl]) | 346.7 |
| C-H | C#C[C]1CCC(Cl)C1 + hydrogen atom ([H]) | 356.2 |
| C-H | C#CC1CC[C](Cl)C1 + hydrogen atom ([H]) | 399.5 |
| C-H | C#CC1[CH]C(Cl)CC1 + hydrogen atom ([H]) | 407.2 |
| C-H | C#CC1C[CH]C(Cl)C1 + hydrogen atom ([H]) | 408.9 |
| C-H | C#CC1[CH]CC(Cl)C1 + hydrogen atom ([H]) | 409.6 |
| C-C | [C]#C + ClC1C[CH]CC1 | 509.3 |
| C-H | [C]#CC1CCC(Cl)C1 + hydrogen atom ([H]) | 557.4 |